Heats of reaction (computed, isolated molecules, 298.15 K, machine-learned potential, ±0.6 kcal/mol)

reaction: type; reaction enthalpy (kcal/mol)
- C=CCC(O)CC(C)=O ⇌ C=CCC=CC(C)=O + O (water): loss of water; 11.9
- C=CCC(O)CC(C)=O + NO (hydroxylamine) ⇌ C=CCC(O)CC(C)=NO + O (water): oxime formation; -10.2
- CC(=O)CP(=O)(O)O + ClCl (chlorine) ⇌ CC(=O)C(Cl)P(=O)(O)O + Cl (hydrogen chloride): chlorination of a saturated carbon; -22.9
- CC(=O)CP(=O)(O)O + C#N (hydrogen cyanide) ⇌ CC(O)(C#N)CP(=O)(O)O: addition of hydrogen cyanide to the carbonyl group; -12.5
- COc1nc(F)co1 + O[N+](=O)[O-] (nitric acid) ⇌ COc1nc(F)c([N+](=O)[O-])o1 + O (water): nitration of the aromatic ring with nitric acid; -21.4
- COc1nc(F)co1 + ClCl (chlorine) ⇌ COc1nc(F)c(Cl)o1 + Cl (hydrogen chloride): chlorination of the aromatic ring; -23.5